## Bonds broken and formed (computed, isolated molecules, 298.15 K, bond dissociation enthalpies in kJ/mol, from a machine-learned potential, ±1.9 kJ/mol)

C=CC=NCC + chloromethane (CCl) -> C=C(C)C=NCC + hydrogen chloride (Cl)
Broken: C-H in C=CC=NCC 443, C-Cl in chloromethane (CCl) 350
Formed: C-C in C=C(C)C=NCC 410, H-Cl in hydrogen chloride (Cl) 431
ΔH = 793 - 841 = -48 kJ/mol